## Computed conformers (isolated molecules, atoms numbered as in the SMILES, hydrogens last, ±0.004 eV)

### CN[C@@]1([C@@H](O)CC[C@@H]2CNCN(C(=O)OC)[C@H]2F)CO1

| conformer | shape | relative energy (eV) |
| --- | --- | --- |
| 1 | C1-N2-C3-C4 -173°; N2-C3-C4-O5 56°; C3-C4-O5-H26 -37°; C3-C4-C6-C7 162°; C4-C6-C7-C8 60°; hydrogen bond O5-H···N2 2.20 Å | 0.000 |
| 2 | C1-N2-C3-C4 72°; N2-C3-C4-O5 46°; C3-C4-O5-H26 -27°; C3-C4-C6-C7 172°; C4-C6-C7-C8 176°; hydrogen bond O5-H···N2 2.12 Å | 0.019 |
| 3 | C1-N2-C3-C4 175°; N2-C3-C4-O5 -63°; C3-C4-O5-H26 -61°; C3-C4-C6-C7 166°; C4-C6-C7-C8 64° | 0.035 |
| 4 | C1-N2-C3-C4 72°; N2-C3-C4-O5 48°; C3-C4-O5-H26 -29°; C3-C4-C6-C7 69°; C4-C6-C7-C8 72°; hydrogen bond O5-H···N2 2.12 Å | 0.051 |
| 5 | C1-N2-C3-C4 99°; N2-C3-C4-O5 -42°; C3-C4-O5-H26 56°; C3-C4-C6-C7 176°; C4-C6-C7-C8 174° | 0.178 |

### CN[C@@]1([C@@H](O)CC[C@H]2CNCN(C(=O)OC)[C@@H]2F)CO1

| conformer | shape | relative energy (eV) |
| --- | --- | --- |
| 1 | C1-N2-C3-C4 77°; N2-C3-C4-O5 71°; C3-C4-O5-H26 -48°; C3-C4-C6-C7 80°; C4-C6-C7-C8 -162°; hydrogen bond N10-H···O20 2.29 Å | 0.000 |
| 2 | C1-N2-C3-C4 72°; N2-C3-C4-O5 49°; C3-C4-O5-H26 -30°; C3-C4-C6-C7 65°; C4-C6-C7-C8 50°; hydrogen bond O5-H···N2 2.13 Å | 0.070 |
| 3 | C1-N2-C3-C4 94°; N2-C3-C4-O5 -173°; C3-C4-O5-H26 42°; C3-C4-C6-C7 176°; C4-C6-C7-C8 173°; hydrogen bond O5-H···O20 2.13 Å | 0.092 |
| 4 | C1-N2-C3-C4 78°; N2-C3-C4-O5 72°; C3-C4-O5-H26 -48°; C3-C4-C6-C7 81°; C4-C6-C7-C8 -168° | 0.188 |
| 5 | C1-N2-C3-C4 -168°; N2-C3-C4-O5 59°; C3-C4-O5-H26 68°; C3-C4-C6-C7 158°; C4-C6-C7-C8 63° | 0.190 |

### C=C[C@@H](CCl)N/C=C/SC

| conformer | shape | relative energy (eV) |
| --- | --- | --- |
| 1 | C1-C2-C3-C4 100°; C2-C3-C4-Cl5 -180°; C2-C3-N6-C7 77°; C3-N6-C7-C8 -13°; C7-C8-S9-C10 114° | 0.000 |
| 2 | C1-C2-C3-C4 113°; C2-C3-C4-Cl5 65°; C2-C3-N6-C7 68°; C3-N6-C7-C8 14°; C7-C8-S9-C10 117° | 0.005 |
| 3 | C1-C2-C3-C4 -139°; C2-C3-C4-Cl5 65°; C2-C3-N6-C7 167°; C3-N6-C7-C8 140°; C7-C8-S9-C10 123° | 0.037 |
| 4 | C1-C2-C3-C4 115°; C2-C3-C4-Cl5 -74°; C2-C3-N6-C7 155°; C3-N6-C7-C8 11°; C7-C8-S9-C10 -116° | 0.039 |
| 5 | C1-C2-C3-C4 -1°; C2-C3-C4-Cl5 -75°; C2-C3-N6-C7 163°; C3-N6-C7-C8 -11°; C7-C8-S9-C10 -118° | 0.047 |

### C=C[C@@H](CCl)N/C=C\SC

| conformer | shape | relative energy (eV) |
| --- | --- | --- |
| 1 | C1-C2-C3-C4 112°; C2-C3-C4-Cl5 -178°; C2-C3-N6-C7 64°; C3-N6-C7-C8 150°; C7-C8-S9-C10 -124° | 0.000 |
| 2 | C1-C2-C3-C4 -138°; C2-C3-C4-Cl5 65°; C2-C3-N6-C7 167°; C3-N6-C7-C8 143°; C7-C8-S9-C10 -108° | 0.008 |
| 3 | C1-C2-C3-C4 110°; C2-C3-C4-Cl5 64°; C2-C3-N6-C7 170°; C3-N6-C7-C8 144°; C7-C8-S9-C10 -111° | 0.043 |
| 4 | C1-C2-C3-C4 117°; C2-C3-C4-Cl5 -175°; C2-C3-N6-C7 68°; C3-N6-C7-C8 -158°; C7-C8-S9-C10 -76° | 0.071 |

### CC#CC[C@@H](O)[C@@H](O)Oc1ccccc1

| conformer | shape | relative energy (eV) |
| --- | --- | --- |
| 1 | C3-C4-C5-O6 178°; C4-C5-O6-H22 64°; C4-C5-C7-O8 179°; C5-C7-O8-H24 41°; C5-C7-O9-C10 165°; hydrogen bond O8-H···O6 2.25 Å | 0.000 |
| 2 | C3-C4-C5-O6 -64°; C4-C5-O6-H22 80°; C4-C5-C7-O8 -72°; C5-C7-O8-H24 57°; C5-C7-O9-C10 163°; hydrogen bond O6-H···O8 2.30 Å | 0.025 |
| 3 | C3-C4-C5-O6 -65°; C4-C5-O6-H22 81°; C4-C5-C7-O8 -73°; C5-C7-O8-H24 58°; C5-C7-O9-C10 163°; hydrogen bond O6-H···O8 2.28 Å | 0.025 |
| 4 | C3-C4-C5-O6 64°; C4-C5-O6-H22 56°; C4-C5-C7-O8 -179°; C5-C7-O8-H24 40°; C5-C7-O9-C10 166°; hydrogen bond O8-H···O6 2.19 Å | 0.067 |

### CC#CC[C@@H](O)[C@H](O)Oc1ccccc1

| conformer | shape | relative energy (eV) |
| --- | --- | --- |
| 1 | C3-C4-C5-O6 178°; C4-C5-O6-H22 -175°; C4-C5-C7-O8 -63°; C5-C7-O8-H24 -42°; C5-C7-O9-C10 -166°; hydrogen bond O8-H···O6 2.25 Å | 0.000 |
| 2 | C3-C4-C5-O6 176°; C4-C5-O6-H22 -175°; C4-C5-C7-O8 -64°; C5-C7-O8-H24 -42°; C5-C7-O9-C10 -167°; hydrogen bond O8-H···O6 2.24 Å | 0.000 |
| 3 | C3-C4-C5-O6 175°; C4-C5-O6-H22 73°; C4-C5-C7-O8 67°; C5-C7-O8-H24 -44°; C5-C7-O9-C10 -160° | 0.036 |
| 4 | C3-C4-C5-O6 68°; C4-C5-O6-H22 -172°; C4-C5-C7-O8 -64°; C5-C7-O8-H24 -42°; C5-C7-O9-C10 -167°; hydrogen bond O8-H···O6 2.23 Å | 0.069 |
| 5 | C3-C4-C5-O6 57°; C4-C5-O6-H22 -52°; C4-C5-C7-O8 -173°; C5-C7-O8-H24 35°; C5-C7-O9-C10 -163°; hydrogen bond O8-H···O6 2.10 Å | 0.098 |